Enthalpies of isomers, computed (gas phase, 298.15 K)

C6H9FO3 (±0.8 kJ/mol):

isomer: enthalpy above the lowest of these (kJ/mol)
CC(=O)O[C@H]1CO[C@@H](F)C1: 1
CC(=O)O[C@H]1CO[C@H](F)C1: 0

C5H8F4N2O5S2 (±1.2 kJ/mol):

NS(=O)(=O)[C@]1(F)N[C@@H](S(=O)(=O)CC(F)(F)F)CO1: 1
NS(=O)(=O)[C@]1(F)N[C@H](S(=O)(=O)CC(F)(F)F)CO1: 0

C12H13FO2 (±1 kJ/mol):

CO[C@H]1CC[C@H](c2ccc(F)cc2)C1=O: 4
CO[C@H]1CC[C@@H](c2ccc(F)cc2)C1=O: 0

C11H18F3NO2S3 (±1.3 kJ/mol):

FC(F)(F)O[C@H]1CCO[C@](S)(S[C@H]2CCCCCN2)S1: 19
FC(F)(F)O[C@H]1CCO[C@](S)(S[C@@H]2CCCCCN2)S1: 14
FC(F)(F)O[C@H]1CCO[C@@](S)(S[C@H]2CCCCCN2)S1: 8
FC(F)(F)O[C@H]1CCO[C@@](S)(S[C@@H]2CCCCCN2)S1: 0

C14H24N4O (±1.2 kJ/mol):

CC(C)(C)c1nc(/C=C/[C@H](O)N2CCCCC2)n[nH]1: 15
CC(C)(C)c1nc(/C=C\[C@H](O)N2CCCCC2)n[nH]1: 0

C9H10N2O4 (±3 kJ/mol):

COCNC(=O)c1cccc([N+](=O)[O-])c1: 391
CO[C@H](NC(=O)c1ccccc1)[N+](=O)[O-]: 385
Cc1ccc([C@H](N[N+](=O)[O-])C(=O)O)cc1: 371
CN[C@H](C(=O)O)c1ccc([N+](=O)[O-])cc1: 359
O=C(NC[N+](=O)[O-])c1cccc(CO)c1: 357
O=C(N[C@H](CO)[N+](=O)[O-])c1ccccc1: 343
Cc1ccc(N[C@H](C(=O)O)[N+](=O)[O-])cc1: 340
NC(=O)[C@H](NOc1ccccc1)C(=O)O: 184
NC(=O)N[C@H](Oc1ccccc1)C(=O)O: 33
Nc1ccc(NC(C(=O)O)C(=O)O)cc1: 25
COc1ccc(N(C(N)=O)C(=O)O)cc1: 15
Nc1ccc(N(CC(=O)O)C(=O)O)cc1: 0

C14H16 (±1 kJ/mol):

C=C(/C=C\c1ccc(C)cc1)C1CC1: 21
C=C(/C=C/c1ccc(C)cc1)C1CC1: 0

C8H7NO2 (±0.9 kJ/mol):

O=C(O)/C=C\c1ccncc1: 21
O=C(O)/C=C/c1ccncc1: 0